Conformers (computed, gas phase, atoms numbered as in the SMILES, hydrogens last, ±0.1 kcal/mol):

COC(=O)c1cccc(S(=O)(=O)OC)c1:

| conformer | shape | energy above the lowest (kcal/mol) |
| --- | --- | --- |
| 1 | C1-O2-C3-O4 0°; O2-C3-C5-C6 -180°; C8-C9-S10-O11 20°; C9-S10-O13-C14 -179° | 0.00 |
| 2 | C1-O2-C3-O4 0°; O2-C3-C5-C6 180°; C8-C9-S10-O11 160°; C9-S10-O13-C14 179° | 0.01 |
| 3 | C1-O2-C3-O4 0°; O2-C3-C5-C6 -2°; C8-C9-S10-O11 17°; C9-S10-O13-C14 -178° | 0.41 |
| 4 | C1-O2-C3-O4 0°; O2-C3-C5-C6 3°; C8-C9-S10-O11 -155°; C9-S10-O13-C14 178° | 0.41 |

COCc1cccc(S(=O)(=O)OC)c1:

| conformer | shape | energy above the lowest (kcal/mol) |
| --- | --- | --- |
| 1 | C1-O2-C3-C4 -176°; O2-C3-C4-C5 -132°; C7-C8-S9-O10 -31°; C8-S9-O12-C13 73° | 0.00 |
| 2 | C1-O2-C3-C4 69°; O2-C3-C4-C5 48°; C7-C8-S9-O10 -19°; C8-S9-O12-C13 -180° | 0.76 |
| 3 | C1-O2-C3-C4 -69°; O2-C3-C4-C5 -46°; C7-C8-S9-O10 25°; C8-S9-O12-C13 -180° | 0.76 |
| 4 | C1-O2-C3-C4 -71°; O2-C3-C4-C5 -46°; C7-C8-S9-O10 -23°; C8-S9-O12-C13 -179° | 0.82 |
| 5 | C1-O2-C3-C4 -177°; O2-C3-C4-C5 11°; C7-C8-S9-O10 30°; C8-S9-O12-C13 180° | 0.96 |

COS(=O)(=O)c1cccc(C(C)C)c1:

| conformer | shape | energy above the lowest (kcal/mol) |
| --- | --- | --- |
| 1 | C1-O2-S3-O4 -173°; O2-S3-C6-C7 73°; C9-C10-C11-C12 115° | 0.00 |
| 2 | C1-O2-S3-O4 42°; O2-S3-C6-C7 104°; C9-C10-C11-C12 121° | 0.05 |
| 3 | C1-O2-S3-O4 41°; O2-S3-C6-C7 107°; C9-C10-C11-C12 61° | 0.12 |
| 4 | C1-O2-S3-O4 67°; O2-S3-C6-C7 87°; C9-C10-C11-C12 115° | 1.10 |
| 5 | C1-O2-S3-O4 -66°; O2-S3-C6-C7 90°; C9-C10-C11-C12 -61° | 1.21 |

COS(=O)(=O)c1cccc(C(F)F)c1:

| conformer | shape | energy above the lowest (kcal/mol) |
| --- | --- | --- |
| 1 | C1-O2-S3-O4 -172°; O2-S3-C6-C7 75°; C9-C10-C11-F12 -28° | 0.00 |
| 2 | C1-O2-S3-O4 -173°; O2-S3-C6-C7 -108°; C9-C10-C11-F12 145° | 0.20 |
| 3 | C1-O2-S3-O4 -63°; O2-S3-C6-C7 -93°; C9-C10-C11-F12 146° | 1.18 |
| 4 | C1-O2-S3-O4 67°; O2-S3-C6-C7 89°; C9-C10-C11-F12 26° | 1.40 |